Bond dissociation enthalpy by substituent, calculated (gas phase, 298.15 K, ±0.6 kcal/mol):

{"substituent": "H", "molecule": "CN(C=O)CF", "product": "CN([CH]F)C=O + [H]", "bond_dissociation_enthalpy_kcal_per_mol": 99.2}
{"substituent": "4-methylphenyl", "molecule": "Cc1ccc(CN(C=O)CF)cc1", "product": "Cc1ccc(CN([CH]F)C=O)cc1 + [H]", "bond_dissociation_enthalpy_kcal_per_mol": 99.5}
{"substituent": "hydroxy", "molecule": "O=CN(CO)CF", "product": "O=CN([CH]F)CO + [H]", "bond_dissociation_enthalpy_kcal_per_mol": 99.5}
{"substituent": "phenyl", "molecule": "O=CN(CF)Cc1ccccc1", "product": "O=CN([CH]F)Cc1ccccc1 + [H]", "bond_dissociation_enthalpy_kcal_per_mol": 99.5}
{"substituent": "vinyl", "molecule": "C=CCN(C=O)CF", "product": "C=CCN([CH]F)C=O + [H]", "bond_dissociation_enthalpy_kcal_per_mol": 100.0}
{"substituent": "trimethylsilyl", "molecule": "C[Si](C)(C)CN(C=O)CF", "product": "C[Si](C)(C)CN([CH]F)C=O + [H]", "bond_dissociation_enthalpy_kcal_per_mol": 100.0}

{"substituent": "isopropenyl", "molecule": "C=C(C)CO[SiH2]CF", "product": "[CH2]C(=C)C + [O][SiH2]CF", "bond_dissociation_enthalpy_kcal_per_mol": 83.9}
{"substituent": "cyano", "molecule": "N#CCO[SiH2]CF", "product": "[CH2]C#N + [O][SiH2]CF", "bond_dissociation_enthalpy_kcal_per_mol": 85.3}
{"substituent": "4-methoxyphenyl", "molecule": "COc1ccc(CO[SiH2]CF)cc1", "product": "[CH2]c1ccc(OC)cc1 + [O][SiH2]CF", "bond_dissociation_enthalpy_kcal_per_mol": 85.4}
{"substituent": "H", "molecule": "CO[SiH2]CF", "product": "[CH3] + [O][SiH2]CF", "bond_dissociation_enthalpy_kcal_per_mol": 95.0}
{"substituent": "amino", "molecule": "NCO[SiH2]CF", "product": "[CH2]N + [O][SiH2]CF", "bond_dissociation_enthalpy_kcal_per_mol": 95.8}
{"substituent": "carboxymethyl", "molecule": "O=C(O)CCO[SiH2]CF", "product": "[CH2]CC(=O)O + [O][SiH2]CF", "bond_dissociation_enthalpy_kcal_per_mol": 98.0}
{"substituent": "methylsulfonyl", "molecule": "CS(=O)(=O)CO[SiH2]CF", "product": "[CH2]S(C)(=O)=O + [O][SiH2]CF", "bond_dissociation_enthalpy_kcal_per_mol": 99.5}

{"substituent": "hydroxymethyl", "molecule": "CC(=O)OC1CCN(CO)CC1", "product": "CC(=O)OC1[CH]CN(CO)CC1 + [H]", "bond_dissociation_enthalpy_kcal_per_mol": 98.6}
{"substituent": "aminomethyl", "molecule": "CC(=O)OC1CCN(CN)CC1", "product": "CC(=O)OC1[CH]CN(CN)CC1 + [H]", "bond_dissociation_enthalpy_kcal_per_mol": 99.6}
{"substituent": "methyl", "molecule": "CC(=O)OC1CCN(C)CC1", "product": "CC(=O)OC1[CH]CN(C)CC1 + [H]", "bond_dissociation_enthalpy_kcal_per_mol": 101.2}
{"substituent": "carboxy", "molecule": "CC(=O)OC1CCN(C(=O)O)CC1", "product": "CC(=O)OC1[CH]CN(C(=O)O)CC1 + [H]", "bond_dissociation_enthalpy_kcal_per_mol": 101.3}
{"substituent": "isopropyl", "molecule": "CC(=O)OC1CCN(C(C)C)CC1", "product": "CC(=O)OC1[CH]CN(C(C)C)CC1 + [H]", "bond_dissociation_enthalpy_kcal_per_mol": 101.3}
{"substituent": "dimethylamino", "molecule": "CC(=O)OC1CCN(N(C)C)CC1", "product": "CC(=O)OC1[CH]CN(N(C)C)CC1 + [H]", "bond_dissociation_enthalpy_kcal_per_mol": 101.4}
{"substituent": "hydroxy", "molecule": "CC(=O)OC1CCN(O)CC1", "product": "CC(=O)OC1[CH]CN(O)CC1 + [H]", "bond_dissociation_enthalpy_kcal_per_mol": 101.6}
{"substituent": "H", "molecule": "CC(=O)OC1CCNCC1", "product": "CC(=O)OC1[CH]CNCC1 + [H]", "bond_dissociation_enthalpy_kcal_per_mol": 101.6}
{"substituent": "benzyl", "molecule": "CC(=O)OC1CCN(Cc2ccccc2)CC1", "product": "CC(=O)OC1[CH]CN(Cc2ccccc2)CC1 + [H]", "bond_dissociation_enthalpy_kcal_per_mol": 101.6}
{"substituent": "amino", "molecule": "CC(=O)OC1CCN(N)CC1", "product": "CC(=O)OC1[CH]CN(N)CC1 + [H]", "bond_dissociation_enthalpy_kcal_per_mol": 101.7}
{"substituent": "tert-butyl", "molecule": "CC(=O)OC1CCN(C(C)(C)C)CC1", "product": "CC(=O)OC1[CH]CN(C(C)(C)C)CC1 + [H]", "bond_dissociation_enthalpy_kcal_per_mol": 101.7}
{"substituent": "mercapto", "molecule": "CC(=O)OC1CCN(S)CC1", "product": "CC(=O)OC1[CH]CN(S)CC1 + [H]", "bond_dissociation_enthalpy_kcal_per_mol": 101.8}
{"substituent": "methoxycarbonyl", "molecule": "COC(=O)N1CCC(OC(C)=O)CC1", "product": "COC(=O)N1C[CH]C(OC(C)=O)CC1 + [H]", "bond_dissociation_enthalpy_kcal_per_mol": 101.8}
{"substituent": "ethynyl", "molecule": "C#CN1CCC(OC(C)=O)CC1", "product": "C#CN1C[CH]C(OC(C)=O)CC1 + [H]", "bond_dissociation_enthalpy_kcal_per_mol": 101.8}
{"substituent": "methoxy", "molecule": "CON1CCC(OC(C)=O)CC1", "product": "CON1C[CH]C(OC(C)=O)CC1 + [H]", "bond_dissociation_enthalpy_kcal_per_mol": 101.8}
{"substituent": "phenyl", "molecule": "CC(=O)OC1CCN(c2ccccc2)CC1", "product": "CC(=O)OC1[CH]CN(c2ccccc2)CC1 + [H]", "bond_dissociation_enthalpy_kcal_per_mol": 101.8}
{"substituent": "acetoxy", "molecule": "CC(=O)OC1CCN(OC(C)=O)CC1", "product": "CC(=O)OC1[CH]CN(OC(C)=O)CC1 + [H]", "bond_dissociation_enthalpy_kcal_per_mol": 101.9}
{"substituent": "methylthio", "molecule": "CSN1CCC(OC(C)=O)CC1", "product": "CSN1C[CH]C(OC(C)=O)CC1 + [H]", "bond_dissociation_enthalpy_kcal_per_mol": 102.0}
{"substituent": "carbamoyl", "molecule": "CC(=O)OC1CCN(C(N)=O)CC1", "product": "CC(=O)OC1[CH]CN(C(N)=O)CC1 + [H]", "bond_dissociation_enthalpy_kcal_per_mol": 102.2}
{"substituent": "fluoro", "molecule": "CC(=O)OC1CCN(F)CC1", "product": "CC(=O)OC1[CH]CN(F)CC1 + [H]", "bond_dissociation_enthalpy_kcal_per_mol": 102.2}